Bonds broken and formed (calculated, isolated molecules, 298.15 K, bond dissociation enthalpies in kcal/mol, ±0.5 kcal/mol)

C=CCCCC(Br)OC(F)(F)F + Cl (hydrogen chloride) → C=CCCCCl + FC(F)(F)OCBr
Broken: C-C in C=CCCCC(Br)OC(F)(F)F 93.4, Cl-H in Cl (hydrogen chloride) 103.0
Formed: C-Cl in C=CCCCCl 85.6, C-H in FC(F)(F)OCBr 99.7
ΔH = 196.4 - 185.3 = 11.1 kcal/mol

CC#CC(Br)CCN + ClCl (chlorine) → CC#CC(Br)CCl + NCCl
Broken: C-C in CC#CC(Br)CCN 81.7, Cl-Cl in ClCl (chlorine) 57.8
Formed: C-Cl in CC#CC(Br)CCl 81.8, C-Cl in NCCl 81.9
ΔH = 139.5 - 163.7 = -24.2 kcal/mol